# Calculated effects of one substituent (isolated molecules, 298.15 K, machine-learned potential, ±0.4 kcal/mol)

## Bond dissociation enthalpy

| substituent | molecule | product | bond dissociation enthalpy (kcal/mol) |
| --- | --- | --- | --- |
| acetyl | CC(=O)C1CCCCC1 | CC(=O)C1C[CH]CCC1 + [H] | 98.7 |
| ethyl | CCC1CCCCC1 | CCC1C[CH]CCC1 + [H] | 98.9 |
| methoxy | COC1CCCCC1 | COC1C[CH]CCC1 + [H] | 98.9 |
| tert-butyl | CC(C)(C)C1CCCCC1 | CC(C)(C)C1C[CH]CCC1 + [H] | 98.9 |
| carbamoyl | NC(=O)C1CCCCC1 | NC(=O)C1C[CH]CCC1 + [H] | 98.9 |
| dimethylamino | CN(C)C1CCCCC1 | CN(C)C1C[CH]CCC1 + [H] | 98.9 |
| cyclopropyl | C1CCC(C2CC2)CC1 | [CH]1CCCC(C2CC2)C1 + [H] | 98.9 |
| vinyl | C=CC1CCCCC1 | C=CC1C[CH]CCC1 + [H] | 98.9 |
| benzyl | c1ccc(CC2CCCCC2)cc1 | [CH]1CCCC(Cc2ccccc2)C1 + [H] | 98.9 |
| methyl | CC1CCCCC1 | CC1C[CH]CCC1 + [H] | 98.9 |
| hydroxymethyl | OCC1CCCCC1 | OCC1C[CH]CCC1 + [H] | 99.0 |
| H | C1CCCCC1 | [CH]1CCCCC1 + [H] | 99.0 |
| mercapto | SC1CCCCC1 | SC1C[CH]CCC1 + [H] | 99.0 |
| methylthio | CSC1CCCCC1 | CSC1C[CH]CCC1 + [H] | 99.0 |
| fluoro | FC1CCCCC1 | FC1C[CH]CCC1 + [H] | 99.0 |
| ethynyl | C#CC1CCCCC1 | C#CC1C[CH]CCC1 + [H] | 99.0 |
| formyl | O=CC1CCCCC1 | O=CC1C[CH]CCC1 + [H] | 99.0 |
| chloro | ClC1CCCCC1 | ClC1C[CH]CCC1 + [H] | 99.1 |
| acetamido | CC(=O)NC1CCCCC1 | CC(=O)NC1C[CH]CCC1 + [H] | 99.1 |
| methylsulfonyl | CS(=O)(=O)C1CCCCC1 | CS(=O)(=O)C1C[CH]CCC1 + [H] | 99.2 |

## Deprotonation enthalpy

| substituent | molecule | product | deprotonation enthalpy (kcal/mol) |
| --- | --- | --- | --- |
| dihydroxyboryl | CP(C)C(O)(C#N)CB(O)O | CP(C)C([O-])(C#N)CB(O)O | 332.1 |
| carbamoyl | CP(C)C(O)(C#N)CC(N)=O | CP(C)C([O-])(C#N)CC(N)=O | 335.4 |
| cyanomethyl | CP(C)C(O)(C#N)CCC#N | CP(C)C([O-])(C#N)CCC#N | 337.0 |
| 4-(trifluoromethyl)phenyl | CP(C)C(O)(C#N)Cc1ccc(C(F)(F)F)cc1 | CP(C)C([O-])(C#N)Cc1ccc(C(F)(F)F)cc1 | 339.3 |
| 4-pyridyl | CP(C)C(O)(C#N)Cc1ccncc1 | CP(C)C([O-])(C#N)Cc1ccncc1 | 340.2 |
| 4-chlorophenyl | CP(C)C(O)(C#N)Cc1ccc(Cl)cc1 | CP(C)C([O-])(C#N)Cc1ccc(Cl)cc1 | 341.3 |
| H | CP(C)C(C)(O)C#N | CP(C)C(C)([O-])C#N | 347.4 |

| substituent | molecule | product | deprotonation enthalpy (kcal/mol) |
| --- | --- | --- | --- |
| methylsulfonyl | CS(=O)(=O)CC(O)CBr | CS(=O)(=O)CC([O-])CBr | 346.1 |
| nitro | O=[N+]([O-])CC(O)CBr | O=[N+]([O-])CC([O-])CBr | 349.3 |
| hydroxymethyl | OCCC(O)CBr | [O-]C(CBr)CCO | 349.7 |
| carbamoyl | NC(=O)CC(O)CBr | NC(=O)CC([O-])CBr | 350.0 |
| bromo | OC(CBr)CBr | [O-]C(CBr)CBr | 356.0 |
| trifluoromethyl | OC(CBr)CC(F)(F)F | [O-]C(CBr)CC(F)(F)F | 356.2 |
| hydroxy | OCC(O)CBr | [O-]C(CO)CBr | 356.6 |
| chloro | OC(CCl)CBr | [O-]C(CCl)CBr | 357.1 |
| acetyl | CC(=O)CC(O)CBr | CC(=O)CC([O-])CBr | 358.1 |
| acetoxy | CC(=O)OCC(O)CBr | CC(=O)OCC([O-])CBr | 358.3 |
| phenyl | OC(CBr)Cc1ccccc1 | [O-]C(CBr)Cc1ccccc1 | 358.3 |
| fluoro | OC(CF)CBr | [O-]C(CF)CBr | 359.0 |
| amino | NCC(O)CBr | NCC([O-])CBr | 359.3 |
| ethynyl | C#CCC(O)CBr | C#CCC([O-])CBr | 359.5 |
| vinyl | C=CCC(O)CBr | C=CCC([O-])CBr | 359.9 |
| isopropyl | CC(C)CC(O)CBr | CC(C)CC([O-])CBr | 360.5 |
| methoxy | COCC(O)CBr | COCC([O-])CBr | 361.0 |
| dimethylamino | CN(C)CC(O)CBr | CN(C)CC([O-])CBr | 361.8 |
| methyl | CCC(O)CBr | CCC([O-])CBr | 362.6 |
| H | CC(O)CBr | CC([O-])CBr | 363.9 |